Calculated positions (Å), relaxed molecules. Atoms in the order of the SMILES, hydrogens last

C=C(C)c1cccc(C2CCC2)c1:

Double bond: C1=C2
Aromatic bonds: C4:C5, C4:C13, C5:C6, C6:C7, C7:C8, C8:C13

Angles: C1–C2–C3 121°, C1–C2–C4 122°, C3–C2–C4 118°, C2–C4–C5 121°, C2–C4–C13 121°, C5–C4–C13 118°, C4–C5–C6 121°, C5–C6–C7 120°, C6–C7–C8 120°, C7–C8–C9 121°, C7–C8–C13 118°, C9–C8–C13 121°, C8–C9–C10 120°, C8–C9–C12 120°, C10–C9–C12 88°, C9–C10–C11 88°, C10–C11–C12 88°, C9–C12–C11 88°, C4–C13–C8 122°

C1: at (-0.144, 0.772, -3.920)
C2: at (-0.454, 0.164, -2.768)
C3: at (-1.797, -0.484, -2.580)
C4: at (0.498, 0.118, -1.633)
C5: at (1.881, 0.160, -1.845)
C6: at (2.759, 0.127, -0.774)
C7: at (2.275, 0.046, 0.529)
C8: at (0.906, -0.010, 0.771)
C9: at (0.377, -0.094, 2.170)
C10: at (-0.643, 0.961, 2.673)
C11: at (-1.331, -0.155, 3.488)
C12: at (-0.663, -1.181, 2.546)
C13: at (0.035, 0.019, -0.320)
H14: at (0.797, 1.285, -4.059)
H15: at (-0.842, 0.782, -4.745)
H16: at (-2.401, 0.062, -1.853)
H17: at (-1.690, -1.504, -2.210)
H18: at (-2.344, -0.505, -3.519)
H19: at (2.267, 0.195, -2.855)
H20: at (3.826, 0.154, -0.951)
H21: at (2.965, 0.016, 1.363)
H22: at (1.213, -0.145, 2.869)
H23: at (-1.276, 1.301, 1.854)
H24: at (-0.249, 1.827, 3.202)
H25: at (-0.923, -0.219, 4.495)
H26: at (-2.417, -0.147, 3.544)
H27: at (-0.289, -2.109, 2.970)
H28: at (-1.305, -1.410, 1.696)
H29: at (-1.031, -0.025, -0.138)

C#CC[C@@H]1C(=O)N[C@@H]1c1ccc(C#N)cc1:

Double bond: C5=O6
Triple bonds: C1#C2, C13#N14
Aromatic bonds: C9:C10, C9:C16, C10:C11, C11:C12, C12:C15, C15:C16

Angles: C1–C2–C3 179°, C2–C3–C4 112°, C3–C4–C5 116°, C3–C4–C8 119°, C5–C4–C8 86°, C4–C5–O6 136°, C4–C5–N7 91°, O6–C5–N7 133°, C5–N7–C8 96°, C4–C8–N7 87°, C4–C8–C9 118°, N7–C8–C9 116°, C8–C9–C10 122°, C8–C9–C16 119°, C10–C9–C16 119°, C9–C10–C11 121°, C10–C11–C12 120°, C11–C12–C13 120°, C11–C12–C15 120°, C13–C12–C15 120°, C12–C13–N14 180°, C12–C15–C16 120°, C9–C16–C15 121°

C1: at (2.707, -1.622, 1.133)
C2: at (1.577, -1.895, 0.815)
C3: at (0.195, -2.214, 0.463)
C4: at (-0.798, -1.565, 1.412)
C5: at (-2.283, -1.799, 1.093)
O6: at (-2.994, -2.759, 0.983)
N7: at (-2.505, -0.452, 0.973)
C8: at (-1.132, -0.039, 1.256)
C9: at (-0.436, 0.718, 0.163)
C10: at (-0.884, 0.675, -1.156)
C11: at (-0.201, 1.352, -2.157)
C12: at (0.944, 2.083, -1.838)
C13: at (1.654, 2.786, -2.868)
N14: at (2.228, 3.353, -3.699)
C15: at (1.399, 2.135, -0.519)
C16: at (0.707, 1.456, 0.469)
H17: at (3.708, -1.390, 1.400)
H18: at (0.046, -3.293, 0.502)
H19: at (-0.001, -1.902, -0.564)
H20: at (-0.568, -1.827, 2.444)
H21: at (-3.357, 0.074, 0.869)
H22: at (-1.033, 0.500, 2.199)
H23: at (-1.773, 0.111, -1.401)
H24: at (-0.548, 1.319, -3.180)
H25: at (2.286, 2.705, -0.282)
H26: at (1.061, 1.492, 1.491)